Bond lengths and angles, calculated (gas phase, atoms numbered as in the SMILES, hydrogens last)

**CC(C)c1cncnn1**

| bond | length (Å) |
| --- | --- |
| C1-C2 | 1.527 |
| C2-C3 | 1.527 |
| C2-C4 | 1.505 |
| C4:C5 | 1.399 |
| C5:N6 | 1.322 |
| N6:C7 | 1.338 |
| C7:N8 | 1.328 |
| N8:N9 | 1.332 |
| N9:C4 | 1.331 |

| angle | value (degrees) |
| --- | --- |
| C1-C2-C3 | 111.0 |
| C1-C2-C4 | 110.4 |
| C3-C2-C4 | 110.4 |
| C2-C4-C5 | 122.7 |
| C2-C4-N9 | 117.2 |
| C5-C4-N9 | 120.2 |
| C4-C5-N6 | 121.6 |
| C5-N6-C7 | 114.2 |
| N6-C7-N8 | 126.9 |
| C7-N8-N9 | 118.1 |
| N8-N9-C4 | 119.1 |

**CC(C)c1cnn(C(=O)Nc2cccc3cnccc23)c1**

| bond | length (Å) |
| --- | --- |
| C1-C2 | 1.523 |
| C2-C3 | 1.529 |
| C2-C4 | 1.500 |
| C4:C5 | 1.421 |
| C5:N6 | 1.321 |
| N6:N7 | 1.354 |
| N7-C8 | 1.419 |
| C8=O9 | 1.208 |
| C8-N10 | 1.353 |
| N10-C11 | 1.400 |
| C11:C12 | 1.377 |
| C12:C13 | 1.411 |
| C13:C14 | 1.369 |
| C14:C15 | 1.413 |
| C15:C16 | 1.418 |
| C16:N17 | 1.311 |
| N17:C18 | 1.359 |
| C18:C19 | 1.370 |
| C19:C20 | 1.416 |
| N7:C21 | 1.362 |
| C21:C4 | 1.372 |
| C20:C11 | 1.428 |
| C20:C15 | 1.414 |

| angle | value (degrees) |
| --- | --- |
| C1-C2-C3 | 110.7 |
| C1-C2-C4 | 111.6 |
| C3-C2-C4 | 110.7 |
| C2-C4-C5 | 127.4 |
| C2-C4-C21 | 128.6 |
| C5-C4-C21 | 103.9 |
| C4-C5-N6 | 112.4 |
| C5-N6-N7 | 104.3 |
| N6-N7-C8 | 122.0 |
| N6-N7-C21 | 112.4 |
| C8-N7-C21 | 125.6 |
| N7-C8-O9 | 120.3 |
| N7-C8-N10 | 111.2 |
| O9-C8-N10 | 128.5 |

**CC(C)c1cnn(C)n1**

| bond | length (Å) |
| --- | --- |
| C1-C2 | 1.527 |
| C2-C3 | 1.527 |
| C2-C4 | 1.496 |
| C4:C5 | 1.398 |
| C5:N6 | 1.336 |
| N6:N7 | 1.320 |
| N7-C8 | 1.444 |
| N7:N9 | 1.324 |
| N9:C4 | 1.338 |

| angle | value (degrees) |
| --- | --- |
| C1-C2-C3 | 110.8 |
| C1-C2-C4 | 110.8 |
| C3-C2-C4 | 110.9 |
| C2-C4-C5 | 130.4 |
| C2-C4-N9 | 121.9 |
| C5-C4-N9 | 107.7 |
| C4-C5-N6 | 109.1 |
| C5-N6-N7 | 103.3 |
| N6-N7-C8 | 121.9 |
| N6-N7-N9 | 115.9 |
| C8-N7-N9 | 122.0 |
| N7-N9-C4 | 104.0 |